Dissociation curves (calculated, isolated molecules, molecules kept rigid in the shapes that they have in contact, zero with the same shapes far apart, machine-learned potential, ±0.004 eV):

**CCC#N and hydrogen cyanide (C#N), N···H**

distance (Å): interaction energy (eV)
- 1.75: -0.132
- 1.95: -0.238
- 2.15: -0.262
- 2.35: -0.250
- 2.55: -0.224
- 2.85: -0.182
- 3.15: -0.146
- 3.65: -0.103
- 4.15: -0.074
- 5.15: -0.043
- 6.15: -0.028
- 8.15: -0.014

**ClC[C@@H]1C=CC1 and water (O), Cl···H**

- 2.06: -0.080
- 2.26: -0.151
- 2.46: -0.167
- 2.66: -0.158
- 2.86: -0.140
- 3.16: -0.108
- 3.46: -0.081
- 3.96: -0.048
- 4.46: -0.029
- 5.46: -0.012
- 6.46: -0.006
- 8.46: -0.003